Reaction energies, computed (gas phase, 298.15 K, ±3 kJ/mol)

reaction: reaction enthalpy (kJ/mol)
- CCOC(=O)C(O)c1ccccc1 + chlorine, ClCl -> CCOC(=O)C(O)c1ccccc1Cl + hydrogen chloride, Cl: -121
- O=NOC[SiH3] + water, O -> OC[SiH3] + O=NO: 26
- CC(=O)C1CCC(CO)CC1 + hydrogen cyanide, C#N -> CC(O)(C#N)C1CCC(CO)CC1: -46
- COc1cccc2cc(F)[nH]c12 + chlorine, ClCl -> COc1cc(Cl)cc2cc(F)[nH]c12 + hydrogen chloride, Cl: -123